Computed isomers of C7H10N2 (gas phase, 298.15 K, machine-learned potential, ±0.4 kcal/mol):

{"isomer": "CCc1cnc(C)nc1", "delta_h_relative_to_the_lowest_isomer_listed_kcal_per_mol": 0.0}
{"isomer": "C#C[C@@]12CC[C@@H]1NCN2", "delta_h_relative_to_the_lowest_isomer_listed_kcal_per_mol": 67.5}